Reaction thermochemistry (calculated, gas phase, 298.15 K, ±0.03 eV)

| reaction | reaction enthalpy (eV) | ΔG (eV) |
| --- | --- | --- |
| COC(=O)c1cc(C2CC2)ccn1 + hydrogen, [H][H] -> COC(=O)c1cc(C(C)C)ccn1 | -1.570 | -1.228 |
| COC(=O)c1cc(CN)ccn1 + water, O -> methanol, CO + NCc1ccnc(C(=O)O)c1 | 0.045 | 0.004 |